## Bond dissociation enthalpies of CS(=O)(=O)C1CCCC(S(C)(=O)=O)O1, calculated (isolated molecules, 298.15 K, some bonds left out, from a machine-learned potential, ±0.6 kcal/mol)

bond	radicals formed	bond dissociation enthalpy (kcal/mol)
C-H	[CH2]S(=O)(=O)C1CCCC(S(C)(=O)=O)O1 + [H]	104.9
C-H	CS(=O)(=O)C1C[CH]CC(S(C)(=O)=O)O1 + [H]	100.0
C-H	CS(=O)(=O)[C]1CCCC(S(C)(=O)=O)O1 + [H]	94.4
C-S	[CH3] + CS(=O)(=O)C1CCCC([S](=O)=O)O1	70.6
C-S	C[S](=O)=O + CS(=O)(=O)C1CCC[CH]O1	67.8